Distorted molecules, computed forces (eV/Å, ±0.009) and positions (Å). Atoms in the order of the SMILES, hydrogens last

**CS(=O)(=O)/N=C/C=C\[C@@H]1CO1**

Energy above the relaxed shape: 3.258 eV

atom Fx Fy Fz x y z
C1 3.106 -1.955 -2.482 3.467 0.847 1.334
S2 -0.679 6.564 18.043 2.698 -0.685 0.571
O3 1.302 -4.319 0.879 3.182 -1.634 1.445
O4 -0.278 -0.535 -15.103 2.651 -0.660 -0.712
N5 1.264 -1.225 -0.205 1.190 -0.201 1.332
C6 -4.168 0.772 2.280 0.252 -0.328 0.512
C7 2.699 0.140 -1.631 -1.212 -0.146 0.933
C8 -1.452 0.389 5.177 -2.205 -0.096 0.037
C9 0.131 -1.729 -3.060 -2.192 -0.323 -1.317
C10 -1.611 -0.182 5.363 -3.196 0.278 -2.177
O11 -0.365 1.638 -0.822 -3.334 -1.116 -1.765
H12 -2.360 1.050 1.336 4.590 0.642 0.894
H13 0.095 0.809 0.342 3.011 1.626 0.749
H14 -0.398 -0.410 -1.646 3.478 0.928 2.461
H15 0.368 -0.805 -2.989 0.427 -0.558 -0.461
H16 -0.357 0.075 0.772 -1.339 0.031 1.968
H17 0.950 0.067 -0.925 -3.218 0.014 0.521
H18 0.366 0.494 0.007 -1.319 -0.754 -1.787
H19 0.155 -1.341 -0.179 -3.829 1.078 -1.708
H20 1.232 0.504 -5.155 -2.897 0.572 -3.057

**C=C(C)c1cccc(C(C)=O)c1**

Energy above the relaxed shape: 4.876 eV

atom Fx Fy Fz x y z
C1 0.966 13.107 3.200 1.457 0.232 -3.182
C2 6.317 -0.062 -7.759 0.894 0.912 -2.002
C3 -0.899 -1.599 4.935 1.450 2.304 -1.727
C4 -4.106 -1.978 5.375 0.258 0.077 -1.163
C5 0.702 -1.391 -2.577 -0.634 -0.941 -1.424
C6 0.799 0.866 -2.966 -1.300 -1.742 -0.477
C7 6.088 7.620 -2.148 -1.318 -1.482 0.812
C8 -2.147 -2.903 -3.711 -0.454 -0.309 1.268
C9 5.457 5.896 2.871 -0.437 0.030 2.644
C10 -1.028 -0.036 2.766 -1.146 -0.759 3.613
O11 -3.993 -4.837 -3.086 0.372 1.049 3.166
C12 2.600 3.820 3.730 0.211 0.320 0.212
H13 -1.041 -2.689 1.325 1.989 1.034 -3.897
H14 -1.628 -8.099 -1.975 1.234 -0.655 -3.335
H15 0.507 0.316 -1.369 1.899 2.864 -2.484
H16 -1.257 -0.158 -2.400 2.163 2.290 -0.750
H17 -0.019 0.935 -0.179 0.581 2.793 -1.296
H18 -0.454 0.263 0.695 -0.672 -1.280 -2.482
H19 -1.134 -1.431 -0.151 -1.770 -2.541 -0.948
H20 -4.295 -5.070 6.014 -1.746 -2.008 1.436
H21 0.359 -0.730 -0.347 -0.832 -1.782 3.638
H22 0.238 0.218 0.272 -2.226 -0.796 3.408
H23 -0.711 -0.274 -1.508 -0.898 -0.372 4.657
H24 -1.321 -1.785 -1.009 0.865 1.214 0.640